Geometry (calculated, gas phase, Å, at the energy minimum):

45
C15H26N4
H 1.036 2.314 5.874
H -1.304 0.743 2.168
H 1.827 1.860 4.386
N -0.547 -2.962 -5.146
C 1.257 -0.594 -1.853
H -0.203 -1.879 -0.941
C -0.368 3.179 2.807
H 0.049 -3.421 -5.807
C 0.253 0.128 3.498
C -1.218 -1.676 -3.457
H -1.121 0.357 -2.778
C -2.334 -2.409 -3.965
H 0.062 2.371 0.857
C -1.229 -0.653 -2.368
H 1.149 4.080 4.052
H 1.775 -2.043 -4.824
H 1.278 0.383 -2.339
C 0.223 -0.234 1.043
H 2.863 -1.472 -2.948
C 0.313 3.383 4.162
H -2.422 -3.863 -5.655
H -3.346 -2.353 -3.601
H -1.411 0.145 -0.071
N 0.037 0.909 4.705
H 1.678 -2.644 -2.356
H -1.410 2.888 2.963
H -0.394 3.865 4.841
H -0.232 -0.842 3.634
N -0.409 0.109 -0.223
C 0.855 2.109 4.816
H -2.206 -0.689 -1.879
C -1.900 -3.183 -5.007
H 0.002 -1.272 1.339
C 1.797 -1.650 -2.808
C -0.132 -2.047 -4.214
H 1.376 2.173 1.996
H 1.949 -0.549 -1.009
C 0.285 2.137 1.898
H 1.328 -0.071 3.440
H 1.308 -0.165 0.930
C -0.149 -0.840 -1.306
N 1.188 -1.596 -4.137
H -0.944 1.120 4.831
C -0.206 0.713 2.159
H -0.404 4.142 2.296
SMILES: c1cc2c([nH]1)NCC[C@@H](NC[C@@H]1CCCCNC1)C2

45
C15H26N4
H 1.986 -1.847 3.320
C 1.654 1.568 -1.756
H -1.444 -3.201 -1.696
C 0.018 -1.073 2.966
H -1.495 3.158 0.758
H 1.905 1.641 -2.824
C 1.349 2.973 -1.234
C -1.345 -2.204 1.126
H -0.051 0.066 0.463
H 0.814 3.540 -2.000
H 2.640 -2.425 -1.144
H -2.019 -0.678 2.474
C 0.531 3.009 0.057
C 1.041 -2.160 0.185
H 2.013 -0.689 1.149
H -2.537 1.988 -1.254
C -1.100 -0.905 1.924
N 1.647 -2.445 -1.009
N 1.806 -1.675 1.258
H -1.297 0.237 -2.336
H 0.367 -0.071 3.223
H 0.983 -3.189 -2.903
C 1.206 -1.947 2.565
C -0.303 -2.438 0.072
H -2.321 -2.159 0.642
H -0.402 -1.509 3.876
H 2.301 3.486 -1.093
H 2.538 1.176 -1.246
N 0.563 0.638 -1.504
H 0.827 2.203 0.728
C -0.505 -2.902 -1.262
C -0.754 1.099 -1.944
H -2.745 1.024 0.880
H 0.914 -2.998 2.550
C -1.582 1.695 -0.802
H -1.221 3.808 -0.846
H 0.768 -0.261 -1.919
H -2.374 -0.224 -0.309
H 0.744 3.947 0.573
H -1.398 -3.043 1.827
C -1.949 0.634 0.237
C 0.708 -2.896 -1.906
C -0.981 2.967 -0.187
N -0.829 0.259 1.088
H -0.673 1.824 -2.765
SMILES: c1cc2c([nH]1)NCC[C@@H](NC[C@H]1CCCCNC1)C2

22
C8H8F3NOS
S 0.426 -0.399 2.908
C 0.445 0.666 -1.516
H 1.756 -0.454 -0.434
C 0.290 -1.744 -2.325
C -2.003 0.296 2.564
C -1.223 -0.502 3.352
O -0.320 1.611 -1.554
H 0.953 2.241 0.445
F -0.847 -1.902 -1.649
H 2.136 1.206 1.243
C 1.171 1.218 0.741
C -1.250 0.999 1.585
H 1.523 -0.247 -3.153
H -1.526 -1.130 4.172
F 1.278 -2.251 -1.561
N 1.291 0.436 -0.482
H -1.667 1.669 0.848
H -0.214 -0.006 -3.409
C 0.540 -0.304 -2.687
C 0.088 0.723 1.650
F 0.222 -2.505 -3.420
H -3.072 0.380 2.682
SMILES: O=C(CC(F)(F)F)NCc1cccs1

23
C9H13P
C 0.116 0.467 1.258
H -0.071 1.990 -1.168
C 4.072 1.289 -1.608
H 1.493 2.098 0.711
H 3.021 0.176 1.213
C 1.226 1.078 0.429
H 0.524 0.366 -1.573
H -3.289 -1.840 -1.348
H -1.908 -1.780 1.686
H -3.664 -1.538 1.554
C 2.488 0.240 0.262
H -1.604 -2.133 -0.862
C 3.376 0.796 -0.757
H 0.054 0.192 2.303
C 0.216 1.023 -0.759
C -0.764 0.415 0.238
H -1.985 -0.949 -2.128
C -2.699 -1.035 1.585
P -2.497 -0.032 0.062
C -2.318 -1.375 -1.183
H 4.695 1.714 -2.356
H 2.206 -0.778 -0.016
H -2.689 -0.382 2.457
SMILES: C#CC[C@@H]1C=C(P(C)C)C1

24
C9H10F3NO
H -2.709 -0.845 3.388
C 0.199 1.225 -3.446
H 1.911 1.333 1.395
C -0.299 -2.504 1.998
H -1.113 0.162 -1.429
C -1.865 -1.035 2.737
H 0.117 -3.501 2.054
F 0.918 0.184 -3.885
C -0.049 0.353 -1.286
H -1.860 0.943 1.904
C 1.725 1.040 0.363
H 1.102 -1.840 0.524
F 0.595 2.304 -4.096
C 0.239 0.772 0.145
H 2.067 1.837 -0.293
C -1.388 -0.030 1.903
F -1.073 0.976 -3.779
H -0.317 1.693 0.330
H 0.517 -0.541 -1.551
H 2.317 0.149 0.153
C -0.299 -0.287 1.076
N -1.342 -2.260 2.797
O 0.355 1.440 -2.136
C 0.252 -1.566 1.134
SMILES: C[C@@H](COC(F)(F)F)c1ccncc1

40
C13H22N3PS
C -3.180 -4.301 -0.414
N -2.569 -0.163 0.323
H 0.492 -1.508 2.244
H 1.085 3.613 0.509
C 3.740 1.137 -0.326
N -3.360 -2.938 -0.878
S -0.589 -2.517 -1.128
C 2.871 4.377 -0.441
H -1.479 -2.315 1.082
N -0.851 2.021 0.386
H 3.909 4.094 -0.618
H -2.554 -1.407 -1.988
H 2.407 4.563 -1.409
C -0.748 -1.737 0.516
H -2.286 -3.026 -2.655
H 4.004 1.119 0.733
H -4.016 -4.571 0.227
C 2.111 3.300 0.327
C -2.334 -2.441 -1.736
H 1.363 1.008 1.630
H -3.497 -2.287 -0.116
H 1.002 -2.804 1.162
C 0.616 -1.784 1.193
H -4.097 1.214 0.149
H -2.244 -4.460 0.134
C -0.373 0.776 0.458
C 1.587 -0.824 0.518
H -2.545 3.184 0.197
H 1.688 -1.102 -0.534
H 3.890 0.147 -0.752
H -3.179 -4.975 -1.270
C 1.120 0.631 0.628
H 4.413 1.821 -0.841
C -2.168 2.172 0.264
C -1.246 -0.326 0.419
C -3.027 1.085 0.235
H 2.878 5.314 0.115
H 2.579 3.114 1.298
H 2.574 -0.919 0.970
P 2.014 1.714 -0.612
SMILES: CC[P@@](C)[C@@H]1CC[C@H](SCNC)c2nccnc21